Computed bond dissociation enthalpies (isolated molecules, 298.15 K, from a machine-learned potential, ±0.4 kcal/mol)

**C=CCC[SiH2]N(C)C**

bond: radicals formed, bond dissociation enthalpy (kcal/mol)
- C-C: allyl radical ([CH2]C=C) + [CH2][SiH2]N(C)C, 71.9
- C-H: C=C[CH]C[SiH2]N(C)C + hydrogen atom ([H]), 82.7
- C-N: C=CCC[SiH2][N]C + methyl radical ([CH3]), 85.1
- C-Si: [CH2]CC=C + CN(C)[SiH2], 85.1
- Si-H: C=CCC[SiH]N(C)C + hydrogen atom ([H]), 90.5
- C-H: [CH2]N(C)[SiH2]CCC=C + hydrogen atom ([H]), 91.2
- N-Si: C=CCC[SiH2] + C[N]C, 93.8
- C-H: C=CC[CH][SiH2]N(C)C + hydrogen atom ([H]), 97.4
- C-C: vinyl radical ([CH]=C) + [CH2]C[SiH2]N(C)C, 97.6
- C-H: C=[C]CC[SiH2]N(C)C + hydrogen atom ([H]), 107.3
- C-H: [CH]=CCC[SiH2]N(C)C + hydrogen atom ([H]), 111.4

**C=CCC[SiH2]OC**

- C-C: allyl radical ([CH2]C=C) + [CH2][SiH2]OC, 72.1
- C-H: C=C[CH]C[SiH2]OC + hydrogen atom ([H]), 83.2
- C-Si: [CH2]CC=C + CO[SiH2], 89.3
- Si-H: C=CCC[SiH]OC + hydrogen atom ([H]), 93.6
- C-O: C=CCC[SiH2][O] + methyl radical ([CH3]), 93.9
- C-H: [CH2]O[SiH2]CCC=C + hydrogen atom ([H]), 96.7
- C-H: C=CC[CH][SiH2]OC + hydrogen atom ([H]), 97.4
- C-C: vinyl radical ([CH]=C) + [CH2]C[SiH2]OC, 97.9
- C-H: C=[C]CC[SiH2]OC + hydrogen atom ([H]), 107.4
- C-H: [CH]=CCC[SiH2]OC + hydrogen atom ([H]), 111.1
- O-Si: C=CCC[SiH2] + methoxy radical (C[O]), 115.1

**C=CC[SiH2]C(=O)OC**

- C-O: C=CC[SiH2]C([O])=O + methyl radical ([CH3]), 71.0
- C-Si: allyl radical ([CH2]C=C) + COC(=O)[SiH2], 73.5
- C-Si: C=CC[SiH2] + CO[C]=O, 85.4
- C-H: C=C[CH][SiH2]C(=O)OC + hydrogen atom ([H]), 86.6
- Si-H: C=CC[SiH]C(=O)OC + hydrogen atom ([H]), 90.9
- C-O: C=CC[SiH2][C]=O + methoxy radical (C[O]), 94.1
- C-C: vinyl radical ([CH]=C) + [CH2][SiH2]C(=O)OC, 99.1
- C-H: [CH2]OC(=O)[SiH2]CC=C + hydrogen atom ([H]), 99.2
- C-H: C=[C]C[SiH2]C(=O)OC + hydrogen atom ([H]), 107.4
- C-H: [CH]=CC[SiH2]C(=O)OC + hydrogen atom ([H]), 111.3

**C=CC[SiH2]CC**

- C-Si: allyl radical ([CH2]C=C) + CC[SiH2], 74.4
- C-C: [CH2][SiH2]CC=C + methyl radical ([CH3]), 86.5
- C-H: C=C[CH][SiH2]CC + hydrogen atom ([H]), 86.5
- C-Si: C=CC[SiH2] + ethyl radical ([CH2]C), 87.2
- Si-H: C=CC[SiH]CC + hydrogen atom ([H]), 93.0
- C-H: C=CC[SiH2][CH]C + hydrogen atom ([H]), 97.1
- C-H: [CH2]C[SiH2]CC=C + hydrogen atom ([H]), 98.5
- C-C: vinyl radical ([CH]=C) + [CH2][SiH2]CC, 99.2
- C-H: C=[C]C[SiH2]CC + hydrogen atom ([H]), 106.9
- C-H: [CH]=CC[SiH2]CC + hydrogen atom ([H]), 111.6